Computed geometry (gas phase, Å, at the energy minimum)

O[C@H]1CCC[C@H]2NCS[C@@H]12, C7H13NOS

Rotational constants (GHz): 1.889, 1.091, 0.881

23
O[C@H]1CCC[C@H]2NCS[C@@H]12 C7H13NOS
O -1.2229 1.4896 -0.6471
C 1.1486 -1.1851 -0.5764
C 0.8824 1.4495 2.0253
H -1.6531 -0.3196 -2.4068
H -2.5680 0.0126 -0.1400
H -1.1612 -1.2699 1.2699
H -1.4041 1.9873 0.1613
C -1.4963 0.1318 -0.3298
C -1.1024 -0.6929 -1.5436
H 2.2278 -1.1215 -0.7155
C 0.4002 -0.6385 -1.7856
H 1.1825 -1.0381 1.5624
C 0.7873 -0.4682 0.7172
H -1.4120 -1.7286 -1.3776
N 1.3716 0.8670 0.8076
H 0.9212 2.5341 1.9966
C -0.7372 -0.3245 0.9277
H 0.6586 -1.2203 -2.6706
S -0.8897 0.8944 2.2680
H 1.4466 1.0799 2.8776
H 0.8992 -2.2429 -0.4573
H 1.0240 1.4122 0.0258
H 0.6971 0.3915 -1.9890

O[C@H]1CCC[C@@H]2NCS[C@@H]12, C7H13NOS

Rotational constants (GHz): 1.840, 1.056, 0.770

23
O[C@H]1CCC[C@@H]2NCS[C@@H]12 C7H13NOS
C -0.9467 -0.2606 -1.8142
C -1.4567 -0.4212 0.6805
O -1.9868 0.8898 0.7551
C 2.0691 1.0907 1.6115
H 0.3057 1.3936 -0.1734
H -1.6200 1.2935 1.5503
H -1.1371 -0.7500 -2.7695
H 1.0812 0.3488 -2.2948
H 2.6076 -0.3195 0.2703
H 0.9713 -1.2404 -1.5385
H -1.9443 -1.0625 1.4216
H -1.3089 0.7651 -1.9021
H 1.8785 2.1602 1.5964
H -2.8053 -0.8967 -0.9084
C 0.7653 0.4012 -0.1694
C -1.7351 -0.9727 -0.7144
H 0.3956 -1.4668 0.8336
N 2.1429 0.5826 0.2634
S 0.6192 0.2747 2.4719
C 0.0515 -0.4308 0.9000
H 2.9763 0.8834 2.1695
C 0.5585 -0.2262 -1.5307
H -1.4817 -2.0362 -0.7089

CC(C)(C)c1cccc2ccc(Br)cc12, C14H15Br

Rotational constants (GHz): 0.720, 0.295, 0.219

30
CC(C)(C)c1cccc2ccc(Br)cc12 C14H15Br
H -0.9685 2.3000 2.3418
C 0.5444 -0.1072 -0.7310
H 0.0940 2.2822 0.9386
C -1.5396 -1.7151 -1.7234
C -0.6399 -0.3015 0.0676
H -2.2521 0.4371 3.0483
H 1.2604 0.0386 2.1272
C -0.4238 -1.5382 -2.4880
H 1.6557 1.1876 0.6262
H -2.2737 -1.1137 2.2154
C -0.8254 0.3358 1.4506
H 0.0830 0.2924 3.4107
C 2.8413 0.2183 -2.3921
C 0.2409 -0.1703 2.4354
C 1.6533 0.6863 -0.3238
H -1.6442 2.1990 0.7140
H -0.3299 -2.0023 -3.4606
C 1.7907 -0.5518 -2.8094
C -2.1759 -0.0380 2.0704
C -0.8220 1.8697 1.3500
H -3.0119 0.3125 1.4652
H 3.7201 0.3572 -3.0032
H -2.3579 -2.3268 -2.0763
C -1.6354 -1.0972 -0.4589
C 2.7483 0.8338 -1.1314
C 0.6356 -0.7332 -2.0084
H -2.5379 -1.2668 0.1055
H 0.1493 -1.2502 2.5552
H 1.8282 -1.0401 -3.7743
Br 4.1927 1.9022 -0.5416

C=C[C@H](N)CC1CCC1, C8H15N

Rotational constants (GHz): 2.746, 0.913, 0.790

24
C=C[C@H](N)CC1CCC1 C8H15N
H -1.2883 3.0804 -1.9053
H -1.5524 -2.6329 0.1886
H 1.5105 0.4073 1.2261
H -0.9615 0.6518 0.8686
H 2.1145 -2.9583 0.0609
H -2.3051 2.4897 -0.5794
H 0.3271 -1.5482 -0.7768
H -0.2105 0.8306 -2.0827
H 0.5088 -1.7344 2.2779
H 2.7672 -1.6064 -0.5705
H -0.3608 3.0651 0.8928
N 2.1975 -1.9581 0.1888
H -1.7477 0.2065 -1.4484
C 1.0467 0.1790 0.2628
C -1.3289 2.4048 -1.0542
C -0.9481 0.9260 -1.2834
H 0.7428 2.8007 -0.4724
C -0.2470 0.9421 0.0957
H 1.7497 0.5035 -0.5125
C -1.1074 -2.4824 1.1641
C 0.0683 -1.8711 1.2955
C 0.8723 -1.3337 0.1524
C -0.1930 2.4826 -0.0106
H -1.6550 -2.8444 2.0222